**Electron affinities of radicals (computed, gas phase, 298.15 K, ±0.5 kcal/mol)**

radical	anion	electron affinity (kcal/mol)
C[CH]C(=O)OCSC	C[CH-]C(=O)OCSC	42.0
C[CH]C(=O)OCS	C[CH-]C(=O)OCS	42.0
CC[CH]C(=O)OCCO	CC[CH-]C(=O)OCCO	47.9
CCCC(=O)OCC[O]	CCCC(=O)OCC[O-]	49.3
C[CH]C(=O)OC[N+](=O)[O-]	C[CH-]C(=O)OC[N+](=O)[O-]	50.4
CCC(=O)OC[S]	CCC(=O)OC[S-]	56.3